**Geometry (calculated, isolated molecules, Å, at the energy minimum)**

44
C14H23NO5S
C -0.87 -1.15 2.82
H 2.64 -0.93 -1.06
C -0.37 3.52 0.71
H 0.21 4.06 1.46
S -3.38 -1.80 2.90
H -0.27 1.27 -3.81
C -2.72 -0.61 4.18
O 0.41 -1.62 2.43
H -0.85 -1.46 4.95
H -3.04 0.38 3.88
H 0.74 -3.33 1.35
C -0.15 0.21 -3.55
O -0.42 1.62 -0.69
N 2.66 0.08 -1.15
H 1.59 1.63 -1.99
C 1.31 -0.08 -3.22
C 0.12 -2.43 1.30
H 2.16 -0.02 -5.21
C -0.88 -0.09 -2.24
C 0.07 0.40 -1.16
O 0.07 -0.45 0.02
H -0.54 4.17 -0.14
C 0.39 -1.73 -0.04
H -3.17 -0.85 5.14
H -1.33 3.25 1.14
C 1.48 0.55 -1.84
C 0.38 2.28 0.29
H 2.17 1.53 -4.37
H 2.75 0.48 -0.23
H -1.85 0.40 -2.13
H -0.74 0.25 4.50
H -1.44 -3.15 3.31
H 1.43 -1.16 -3.12
C -1.70 -2.37 2.60
O 0.81 -2.33 -1.00
H 3.32 0.28 -3.91
C 2.30 0.46 -4.24
H 0.56 1.61 1.13
O -1.27 -2.76 1.31
C -1.18 -0.71 4.23
H -0.53 -0.38 -4.38
H 1.35 2.55 -0.14
H -1.20 -0.38 2.12
H -1.02 -1.17 -2.14
SMILES: CCO[C@@]1(OC(=O)[C@@H]2O[C@@H]3SCC[C@H]3O2)CC[C@@H](C)[C@@H]1N